# Computed acidities (gas phase, 298.15 K, from a machine-learned potential, ±1.9 kJ/mol)

## CS(=O)(=O)C1CCCC(C=[N+]=[N-])C1

ion formed: atom; deprotonation enthalpy (kJ/mol)
- [CH2-]S(=O)(=O)C1CCCC(C=[N+]=[N-])C1: C; 1517
- CS(=O)(=O)[C-]1CCCC(C=[N+]=[N-])C1: C; 1519

## NC(F)C(=O)OCF

- N[C-](F)C(=O)OCF: C; 1530

## NCNc1nnns1

- NC[N-]c1nnns1: N; 1409
- [NH-]CNc1nnns1: N; 1513